Computed conformers of CC(C)[C@H]1CC[C@H](C(C)(C)C)C1 (isolated molecules, atoms numbered as in the SMILES, hydrogens last, ±0.1 kcal/mol)

conformer	shape	energy above the lowest (kcal/mol)
1	C1-C2-C4-C5 56°; C6-C7-C8-C9 59°	0.00
2	C1-C2-C4-C5 -63°; C6-C7-C8-C9 65°	1.20
3	C1-C2-C4-C5 -60°; C6-C7-C8-C9 -179°	1.32
4	C1-C2-C4-C5 176°; C6-C7-C8-C9 60°	1.34